Computed forces (±9 kJ/mol/nm), one bond to hydrogen stretched or pressed. Atoms in the order of the SMILES, hydrogens last

molecule,bond,relaxed length (nm),length (nm),"force on H, away from its neighbour (kJ/mol/nm)",energy above the relaxed shape (kJ/mol)
COCC/C(=N\O)B(O)O,O9–H19,0.0967,0.0889,4813,17.1
CO[C@@H]1C[C@@H]1/C=C\CCO,C8–H21,0.1090,0.1308,-3778,50.5
CC(=O)NC(=O)NCl,C1–H11,0.1088,0.1002,3626,14.5